**Calculated conformers (isolated molecules, atoms numbered as in the SMILES, hydrogens last, from a machine-learned potential, ±0.1 kcal/mol)**

C#CN1CCN(CC)CC1:

conformer: shape | ΔE (kcal/mol)
- 1: C5-N6-C7-C8 68° | 0.00
- 2: C5-N6-C7-C8 -64° | 1.07
- 3: C5-N6-C7-C8 167° | 2.68
- 4: C5-N6-C7-C8 -69° | 5.25
- 5: C5-N6-C7-C8 171° | 7.34

C#CN1CCN(CN)CC1:

- 1: C5-N6-C7-N8 63°; N6-C7-N8-H18 60° | 0.00
- 2: C5-N6-C7-N8 -67°; N6-C7-N8-H18 -71° | 0.02
- 3: C5-N6-C7-N8 -168°; N6-C7-N8-H18 -72° | 0.39
- 4: C5-N6-C7-N8 -63°; N6-C7-N8-H18 60° | 0.51
- 5: C5-N6-C7-N8 61°; N6-C7-N8-H18 -152° | 0.96

C#CN1CCN(F)CC1:

- 1: differs in other angles | 0.00
- 2: differs in other angles | 0.76
- 3: differs in other angles | 7.45
- 4: differs in other angles | 7.52

18
C#CN1CCN(F)CC1 conformer 1, 0.00 kcal/mol
C 0.6347 3.3764 -0.0414
C 0.3133 2.2134 -0.0537
N -0.0651 0.9169 -0.0762
C 0.5863 0.1094 -1.1074
C -0.0980 -1.2420 -1.1876
N 0.0120 -1.8650 0.1230
F -0.7181 -3.0921 -0.0033
C -0.7395 -1.0957 1.1035
C -0.0682 0.2586 1.2303
H 0.8896 4.4053 -0.0371
H 1.6508 -0.0248 -0.8846
H 0.4928 0.6268 -2.0587
H 0.4085 -1.8786 -1.9088
H -1.1472 -1.1216 -1.4749
H -0.7001 -1.6261 2.0518
H -1.7813 -0.9770 0.7902
H 0.9529 0.1347 1.6081
H -0.6235 0.8814 1.9271

18
C#CN1CCN(F)CC1 conformer 2, 0.76 kcal/mol
C 0.8781 -2.8777 -1.5189
C 0.6567 -1.7841 -1.0593
N 0.4240 -0.5527 -0.5547
C 0.7955 -0.3970 0.8541
C 0.7420 1.0749 1.2184
N -0.5313 1.7248 0.9182
F -1.4864 1.0248 1.7441
C -0.9630 1.4372 -0.4473
C -0.9192 -0.0324 -0.8230
H 1.0918 -3.8263 -1.9416
H 1.8078 -0.7728 0.9851
H 0.1246 -0.9750 1.4980
H 0.9428 1.2219 2.2769
H 1.4831 1.6302 0.6423
H -0.2826 2.0060 -1.0821
H -1.9664 1.8395 -0.5647
H -1.6722 -0.5938 -0.2605
H -1.1254 -0.1474 -1.8850

18
C#CN1CCN(F)CC1 conformer 3, 7.45 kcal/mol
C 0.0928 2.2027 -2.4943
C -0.1771 1.5151 -1.5384
N -0.4992 0.7410 -0.4864
C 0.2815 0.9491 0.7461
C 1.2005 -0.2372 0.9643
N 0.4750 -1.5055 1.1199
F 0.1611 -1.5720 2.5242
C -0.8471 -1.4514 0.4812
C -0.7466 -0.6696 -0.8113
H 0.2914 2.8308 -3.3252
H -0.3948 1.0651 1.5933
H 0.8530 1.8677 0.6408
H 1.8535 -0.3641 0.0997
H 1.8285 -0.1210 1.8431
H -1.1859 -2.4680 0.2998
H -1.5566 -0.9575 1.1479
H -1.6807 -0.7461 -1.3638
H 0.0507 -1.0790 -1.4409

18
C#CN1CCN(F)CC1 conformer 4, 7.52 kcal/mol
C -1.6727 -0.0701 2.8492
C -1.2963 0.0929 1.7131
N -0.8796 0.3027 0.4516
C 0.3067 1.1595 0.3196
C 0.7434 1.1162 -1.1288
N 1.1620 -0.2172 -1.5793
F 2.5532 -0.3011 -1.2171
C 0.5363 -1.2787 -0.7796
C -0.8845 -0.8655 -0.4434
H -2.0370 -0.1942 3.8370
H 0.0412 2.1740 0.6108
H 1.1172 0.8200 0.9719
H -0.0875 1.4073 -1.7717
H 1.5705 1.7916 -1.3249
H 1.1009 -1.4228 0.1441
H 0.5590 -2.2029 -1.3524
H -1.4342 -0.6296 -1.3560
H -1.3988 -1.6820 0.0558

C#CN1CCN(N)CC1:

- 1: C5-N6-N7-H15 -40° | 0.00
- 2: C5-N6-N7-H15 81° | 0.46
- 3: C5-N6-N7-H15 -68° | 2.44
- 4: C5-N6-N7-H15 33° | 2.81
- 5: C5-N6-N7-H15 -177° | 3.06

C#CN1CCN(NC(C)=O)CC1:

- 1: C5-N6-N7-C8 -119°; N6-N7-C8-C9 1° | 0.00
- 2: C5-N6-N7-C8 63°; N6-N7-C8-C9 -179° | 0.31
- 3: C5-N6-N7-C8 -84°; N6-N7-C8-C9 176° | 2.07
- 4: C5-N6-N7-C8 117°; N6-N7-C8-C9 2° | 2.37
- 5: C5-N6-N7-C8 73°; N6-N7-C8-C9 2° | 4.77

C#CN1CCN(OC(C)=O)CC1:

- 1: C5-N6-O7-C8 -86°; N6-O7-C8-C9 -172° | 0.00
- 2: C5-N6-O7-C8 -157°; N6-O7-C8-C9 174° | 0.27
- 3: C5-N6-O7-C8 -122°; N6-O7-C8-C9 0° | 1.87
- 4: C5-N6-O7-C8 -87°; N6-O7-C8-C9 -171° | 1.99
- 5: C5-N6-O7-C8 121°; N6-O7-C8-C9 0° | 2.31